Bonds broken and formed, computed (isolated molecules, 298.15 K, bond dissociation enthalpies in kJ/mol, ±2 kJ/mol):

C=CC(Br)OC=CCC(=O)O + N (ammonia) → NCC(=O)O (glycine) + C=COC(Br)C=C; broken C-C in C=CC(Br)OC=CCC(=O)O 415.5, N-H in N (ammonia) 448.6; formed C-N in NCC(=O)O (glycine) 344.9, C-H in C=COC(Br)C=C 476.8; ΔH 864.1 - 821.7 = 42.4 kJ/mol